Enthalpies of isomers, calculated (isolated molecules, 298.15 K):

C14H18BFN2O3 (±1.3 kJ/mol)

isomer                                         ΔH relative to the lowest isomer listed (kJ/mol)
CC(=O)c1ccccc1/C=C(/B(O)O)[C@@H]1NCNC[C@@H]1F  0
CC(=O)c1ccccc1/C=C(/B(O)O)[C@@H]1NCNC[C@H]1F   3
CC(=O)c1ccccc1/C=C(\B(O)O)[C@@H]1NCNC[C@H]1F   8
CC(=O)c1ccccc1/C=C(\B(O)O)[C@@H]1NCNC[C@@H]1F  11

C7H14O2 (±0.8 kJ/mol)

isomer                 ΔH relative to the lowest isomer listed (kJ/mol)
COO[C@@H]1CCC[C@H]1C   0
COO[C@@H]1CCC[C@@H]1C  3

C11H19N (±0.9 kJ/mol)

isomer                   ΔH relative to the lowest isomer listed (kJ/mol)
CC(C)(C)/C=C/C=N/C1CCC1  0
CC(C)(C)/C=C/C=N\C1CCC1  14
CC(C)(C)/C=C\C=N\C1CCC1  21
CC(C)(C)/C=C\C=N/C1CCC1  36

C16H22N2O (±3 kJ/mol)

isomer                                                ΔH relative to the lowest isomer listed (kJ/mol)
Nc1cccc(C(=O)N[C@@H]2CC[C@H]3CCC[C@@H]3C2)c1          0
CN1CCC[C@@H]2CCC[C@@]21C(=O)Nc1ccccc1                 52
c1ccc(CO[C@@H]2CC[C@H]3CC[C@@H]4CN[C@@H]4[C@H]32)nc1  224
Oc1ccccc1/N=C/[C@@H]1CCNC[C@H]2CC[C@H]2C1             238

C12H14O3 (±1 kJ/mol)

isomer                   ΔH relative to the lowest isomer listed (kJ/mol)
O=C(O)C/C=C\OCCc1ccccc1  0
O=C(O)C/C=C/OCCc1ccccc1  1

C12H24N3O4P (±1.3 kJ/mol)

isomer                                         ΔH relative to the lowest isomer listed (kJ/mol)
CP(C)N(CCO)C(=O)[C@@H]1CNC[C@@](CO)(C(N)=O)C1  0
CP(C)N(CCO)C(=O)[C@@H]1CNC[C@](CO)(C(N)=O)C1   8